Computed bond strengths (isolated molecules, 298.15 K, ±0.6 kcal/mol):

NCc1ccc2c([N+](=O)[O-])c[nH]c2c1:

bond: radicals formed | bond dissociation enthalpy (kcal/mol)
- C-N: amino radical ([NH2]) + [CH2]c1ccc2c([N+](=O)[O-])c[nH]c2c1 | 73.3
- C-H: N[CH]c1ccc2c([N+](=O)[O-])c[nH]c2c1 + hydrogen atom ([H]) | 80.1
- C-N: NCc1ccc2[c]c[nH]c2c1 + O=[N+][O-] | 81.6
- N-H: NCc1ccc2c(c1)[N]C=C2[N+](=O)[O-] + hydrogen atom ([H]) | 94.6
- C-C: [CH2]N + O=[N+]([O-])c1c[nH]c2c[c]ccc12 | 96.3
- N-H: [NH]Cc1ccc2c([N+](=O)[O-])c[nH]c2c1 + hydrogen atom ([H]) | 99.7
- C-H: NCc1[c]cc2c([N+](=O)[O-])c[nH]c2c1 + hydrogen atom ([H]) | 113.1
- C-H: NCc1[c]c2[nH]cc([N+](=O)[O-])c2cc1 + hydrogen atom ([H]) | 114.5
- C-H: NCc1c[c]c2c([N+](=O)[O-])c[nH]c2c1 + hydrogen atom ([H]) | 115.0
- C-H: NCc1ccc2c([N+](=O)[O-])[c][nH]c2c1 + hydrogen atom ([H]) | 121.8

Nc1c[nH]c2cc(-c3ccccc3)ccc12:

- N-H: NC1=C[N]c2cc(-c3ccccc3)ccc21 + hydrogen atom ([H]) | 79.8
- N-H: [NH]c1c[nH]c2cc(-c3ccccc3)ccc12 + hydrogen atom ([H]) | 83.0
- C-N: amino radical ([NH2]) + [c]1c[nH]c2cc(-c3ccccc3)ccc12 | 106.5
- C-H: Nc1[c][nH]c2cc(-c3ccccc3)ccc12 + hydrogen atom ([H]) | 110.2
- C-H: Nc1c[nH]c2cc(-c3[c]cccc3)ccc12 + hydrogen atom ([H]) | 112.3
- C-H: Nc1c[nH]c2cc(-c3c[c]ccc3)ccc12 + hydrogen atom ([H]) | 112.4
- C-H: Nc1c[nH]c2cc(-c3ccccc3)c[c]c12 + hydrogen atom ([H]) | 112.8
- C-H: Nc1c[nH]c2cc(-c3cc[c]cc3)ccc12 + hydrogen atom ([H]) | 112.9
- C-H: Nc1c[nH]c2cc(-c3ccccc3)[c]cc12 + hydrogen atom ([H]) | 112.9
- C-H: Nc1c[nH]c2[c]c(-c3ccccc3)ccc12 + hydrogen atom ([H]) | 113.4
- C-C: Nc1c[nH]c2c[c]ccc12 + phenyl radical ([c]1ccccc1) | 118.2

Nc1c[nH]c2cc(C(=O)O)ccc12:

- N-H: NC1=C[N]c2cc(C(=O)O)ccc21 + hydrogen atom ([H]) | 80.9
- N-H: [NH]c1c[nH]c2cc(C(=O)O)ccc12 + hydrogen atom ([H]) | 84.0
- C-N: amino radical ([NH2]) + O=C(O)c1ccc2[c]c[nH]c2c1 | 106.8
- C-C: Nc1c[nH]c2c[c]ccc12 + O=[C]O | 108.5
- O-H: Nc1c[nH]c2cc(C([O])=O)ccc12 + hydrogen atom ([H]) | 108.8
- C-O: Nc1c[nH]c2cc([C]=O)ccc12 + hydroxyl radical ([OH]) | 109.0
- C-H: Nc1[c][nH]c2cc(C(=O)O)ccc12 + hydrogen atom ([H]) | 111.1
- C-H: Nc1c[nH]c2cc(C(=O)O)c[c]c12 + hydrogen atom ([H]) | 113.2
- C-H: Nc1c[nH]c2cc(C(=O)O)[c]cc12 + hydrogen atom ([H]) | 114.2
- C-H: Nc1c[nH]c2[c]c(C(=O)O)ccc12 + hydrogen atom ([H]) | 114.7

Nc1c[nH]c2cc(C=O)ccc12:

- N-H: NC1=C[N]c2cc(C=O)ccc21 + hydrogen atom ([H]) | 80.8
- N-H: [NH]c1c[nH]c2cc(C=O)ccc12 + hydrogen atom ([H]) | 84.1
- C-H: Nc1c[nH]c2cc([C]=O)ccc12 + hydrogen atom ([H]) | 90.7
- C-C: Nc1c[nH]c2c[c]ccc12 + formyl radical ([CH]=O) | 101.0
- C-N: amino radical ([NH2]) + O=Cc1ccc2[c]c[nH]c2c1 | 106.8
- C-H: Nc1[c][nH]c2cc(C=O)ccc12 + hydrogen atom ([H]) | 111.1
- C-H: Nc1c[nH]c2cc(C=O)c[c]c12 + hydrogen atom ([H]) | 113.1
- C-H: Nc1c[nH]c2cc(C=O)[c]cc12 + hydrogen atom ([H]) | 113.8
- C-H: Nc1c[nH]c2[c]c(C=O)ccc12 + hydrogen atom ([H]) | 114.4

Nc1c[nH]c2cc(Cc3ccccc3)ccc12:

- N-H: NC1=C[N]c2cc(Cc3ccccc3)ccc21 + hydrogen atom ([H]) | 80.0
- C-H: Nc1c[nH]c2cc([CH]c3ccccc3)ccc12 + hydrogen atom ([H]) | 82.1
- N-H: [NH]c1c[nH]c2cc(Cc3ccccc3)ccc12 + hydrogen atom ([H]) | 83.0
- C-C: [CH2]c1ccc2c(N)c[nH]c2c1 + phenyl radical ([c]1ccccc1) | 89.6
- C-C: Nc1c[nH]c2c[c]ccc12 + benzyl radical ([CH2]c1ccccc1) | 90.8
- C-N: amino radical ([NH2]) + [c]1c[nH]c2cc(Cc3ccccc3)ccc12 | 106.5
- C-H: Nc1[c][nH]c2cc(Cc3ccccc3)ccc12 + hydrogen atom ([H]) | 110.3
- C-H: Nc1c[nH]c2cc(Cc3c[c]ccc3)ccc12 + hydrogen atom ([H]) | 112.4
- C-H: Nc1c[nH]c2cc(Cc3[c]cccc3)ccc12 + hydrogen atom ([H]) | 112.6
- C-H: Nc1c[nH]c2cc(Cc3ccccc3)c[c]c12 + hydrogen atom ([H]) | 112.7
- C-H: Nc1c[nH]c2cc(Cc3cc[c]cc3)ccc12 + hydrogen atom ([H]) | 112.8
- C-H: Nc1c[nH]c2cc(Cc3ccccc3)[c]cc12 + hydrogen atom ([H]) | 113.0
- C-H: Nc1c[nH]c2[c]c(Cc3ccccc3)ccc12 + hydrogen atom ([H]) | 113.5

Nc1c[nH]c2cc(S)ccc12:

- S-H: Nc1c[nH]c2cc([S])ccc12 + hydrogen atom ([H]) | 77.2
- N-H: NC1=C[N]c2cc(S)ccc21 + hydrogen atom ([H]) | 79.6
- N-H: [NH]c1c[nH]c2cc(S)ccc12 + hydrogen atom ([H]) | 83.2
- C-S: Nc1c[nH]c2c[c]ccc12 + sulfanyl radical ([SH]) | 87.8
- C-N: amino radical ([NH2]) + Sc1ccc2[c]c[nH]c2c1 | 106.7
- C-H: Nc1[c][nH]c2cc(S)ccc12 + hydrogen atom ([H]) | 110.4
- C-H: Nc1c[nH]c2cc(S)c[c]c12 + hydrogen atom ([H]) | 112.8
- C-H: Nc1c[nH]c2cc(S)[c]cc12 + hydrogen atom ([H]) | 113.4
- C-H: Nc1c[nH]c2[c]c(S)ccc12 + hydrogen atom ([H]) | 113.8

Nc1c[nH]c2cc([N+](=O)[O-])ccc12:

- C-N: Nc1c[nH]c2c[c]ccc12 + O=[N+][O-] | 75.7
- N-H: NC1=C[N]c2cc([N+](=O)[O-])ccc21 + hydrogen atom ([H]) | 81.3
- N-H: [NH]c1c[nH]c2cc([N+](=O)[O-])ccc12 + hydrogen atom ([H]) | 84.8
- C-N: amino radical ([NH2]) + O=[N+]([O-])c1ccc2[c]c[nH]c2c1 | 107.2
- C-H: Nc1[c][nH]c2cc([N+](=O)[O-])ccc12 + hydrogen atom ([H]) | 111.8
- C-H: Nc1c[nH]c2cc([N+](=O)[O-])c[c]c12 + hydrogen atom ([H]) | 113.6
- C-H: Nc1c[nH]c2cc([N+](=O)[O-])[c]cc12 + hydrogen atom ([H]) | 115.8
- C-H: Nc1c[nH]c2[c]c([N+](=O)[O-])ccc12 + hydrogen atom ([H]) | 116.3

Nc1ccc2c(-c3ccccc3)c[nH]c2c1:

- N-H: Nc1ccc2c(c1)[N]C=C2c1ccccc1 + hydrogen atom ([H]) | 84.4
- N-H: [NH]c1ccc2c(-c3ccccc3)c[nH]c2c1 + hydrogen atom ([H]) | 87.5
- C-N: amino radical ([NH2]) + [c]1ccc2c(-c3ccccc3)c[nH]c2c1 | 103.3
- C-H: Nc1ccc2c(-c3[c]cccc3)c[nH]c2c1 + hydrogen atom ([H]) | 112.1
- C-H: Nc1ccc2c(-c3c[c]ccc3)c[nH]c2c1 + hydrogen atom ([H]) | 112.3
- C-H: Nc1c[c]c2c(-c3ccccc3)c[nH]c2c1 + hydrogen atom ([H]) | 112.4
- C-H: Nc1ccc2c(-c3cc[c]cc3)c[nH]c2c1 + hydrogen atom ([H]) | 112.8
- C-H: Nc1[c]cc2c(-c3ccccc3)c[nH]c2c1 + hydrogen atom ([H]) | 113.5
- C-H: Nc1[c]c2[nH]cc(-c3ccccc3)c2cc1 + hydrogen atom ([H]) | 114.3
- C-H: Nc1ccc2c(-c3ccccc3)[c][nH]c2c1 + hydrogen atom ([H]) | 118.9
- C-C: Nc1ccc2[c]c[nH]c2c1 + phenyl radical ([c]1ccccc1) | 125.5